Calculated proton affinities of OOCCCF (isolated molecules, 298.15 K, from a machine-learned potential, ±0.018 eV)

ion formed	atom	proton affinity (eV)
O[OH+]CCCF	O	8.077
[OH2+]OCCCF	O	7.990